Conformers, computed (gas phase, atoms numbered as in the SMILES, hydrogens last, ±0.1 kcal/mol):

**CNc1c(C=O)nnnc1[C@](C)(C#N)c1cnoc1**

conformer	shape	relative energy (kcal/mol)
1	C1-N2-C3-C4 -160°; C3-C4-C5-O6 2°; N9-C10-C11-C12 -28°; C10-C11-C15-C16 152°; hydrogen bond N2-H···O6 1.86 Å	0.00
2	C1-N2-C3-C4 163°; C3-C4-C5-O6 0°; N9-C10-C11-C12 2°; C10-C11-C15-C16 162°; hydrogen bond N2-H···O6 1.83 Å	0.22
3	C1-N2-C3-C4 156°; C3-C4-C5-O6 0°; N9-C10-C11-C12 7°; C10-C11-C15-C16 -37°; hydrogen bond N2-H···O6 1.85 Å	0.73
4	C1-N2-C3-C4 23°; C3-C4-C5-O6 17°; N9-C10-C11-C12 -1°; C10-C11-C15-C16 156°	1.49
5	C1-N2-C3-C4 149°; C3-C4-C5-O6 -3°; N9-C10-C11-C12 -76°; C10-C11-C15-C16 -69°; hydrogen bond N2-H···O6 1.89 Å	2.57

**N#C[C@@H]1CC[C@@H]([N+](=O)[O-])CC1**

conformer	shape	relative energy (kcal/mol)
1	C5-C6-N7-O8 -120°; C2 on C3 equatorial; N7 on C6 equatorial	0.00
2	C5-C6-N7-O8 63°; C2 on C3 axial; N7 on C6 axial	0.29
3	C5-C6-N7-O8 -126°	5.17
4	C5-C6-N7-O8 63°	5.94

**O=C1CC[C@H]1CCl**

conformer	shape	relative energy (kcal/mol)
1	C4-C5-C6-Cl7 -70°	0.00
2	C4-C5-C6-Cl7 50°	0.13
3	C4-C5-C6-Cl7 -179°	1.84

**CN[C@H]1S[C@H](NS(=O)(=O)c2cnn[nH]2)C[C@@H]1C(C)(C)C**

conformer	shape	relative energy (kcal/mol)
1	C1-N2-C3-S4 64°; S4-C5-N6-S7 91°; C5-N6-S7-O8 -176°; N6-S7-C10-C11 91°; C15-C16-C17-C18 -57°	0.00
2	C1-N2-C3-S4 62°; S4-C5-N6-S7 156°; C5-N6-S7-O8 -39°; N6-S7-C10-C11 -90°; C15-C16-C17-C18 -76°	1.83
3	C1-N2-C3-S4 64°; S4-C5-N6-S7 90°; C5-N6-S7-O8 -26°; N6-S7-C10-C11 -99°; C15-C16-C17-C18 -61°	2.12
4	C1-N2-C3-S4 -61°; S4-C5-N6-S7 158°; C5-N6-S7-O8 165°; N6-S7-C10-C11 -52°; C15-C16-C17-C18 163°	3.18
5	C1-N2-C3-S4 72°; S4-C5-N6-S7 154°; C5-N6-S7-O8 166°; N6-S7-C10-C11 -53°; C15-C16-C17-C18 -65°	3.90

**CN[C@H]1S[C@@H](NS(=O)(=O)c2cnn[nH]2)C[C@@H]1C(C)(C)C**

conformer	shape	relative energy (kcal/mol)
1	C1-N2-C3-S4 159°; S4-C5-N6-S7 171°; C5-N6-S7-O8 19°; N6-S7-C10-C11 160°; C15-C16-C17-C18 171°; hydrogen bond N14-H···N2 1.86 Å	0.00
2	C1-N2-C3-S4 164°; S4-C5-N6-S7 -93°; C5-N6-S7-O8 150°; N6-S7-C10-C11 -67°; C15-C16-C17-C18 53°; hydrogen bond N6-H···N2 2.07 Å	3.09
3	C1-N2-C3-S4 171°; S4-C5-N6-S7 -81°; C5-N6-S7-O8 -10°; N6-S7-C10-C11 -171°; C15-C16-C17-C18 54°; hydrogen bond N14-H···N2 1.92 Å	3.73
4	C1-N2-C3-S4 157°; S4-C5-N6-S7 -82°; C5-N6-S7-O8 180°; N6-S7-C10-C11 79°; C15-C16-C17-C18 54°	4.36
5	C1-N2-C3-S4 -75°; S4-C5-N6-S7 -173°; C5-N6-S7-O8 152°; N6-S7-C10-C11 -61°; C15-C16-C17-C18 -53°	4.96

**C=C(C)C[C@H](OC(C)=O)C(C)C**

conformer	shape	relative energy (kcal/mol)
1	C1-C2-C4-C5 107°; C2-C4-C5-O6 -61°; C4-C5-O6-C7 103°; C5-O6-C7-C8 -174°; C4-C5-C10-C11 177°	0.00
2	C1-C2-C4-C5 -119°; C2-C4-C5-O6 -180°; C4-C5-O6-C7 84°; C5-O6-C7-C8 -180°; C4-C5-C10-C11 60°	0.45
3	C1-C2-C4-C5 -10°; C2-C4-C5-O6 -71°; C4-C5-O6-C7 130°; C5-O6-C7-C8 -177°; C4-C5-C10-C11 -178°	1.21
4	C1-C2-C4-C5 77°; C2-C4-C5-O6 -177°; C4-C5-O6-C7 83°; C5-O6-C7-C8 -180°; C4-C5-C10-C11 62°	1.59